Calculated vibrations of NC/N=C/CCO, C4H10N2O (isolated molecules, harmonic)

Harmonic vibrations (cm^-1): 62, 105, 156, 191, 246, 300, 363, 437, 486, 598, 629, 832, 872, 885, 936, 952, 1003, 1066, 1090, 1109, 1148, 1225, 1236, 1263, 1376, 1394, 1394, 1398, 1416, 1448, 1463, 1505, 1511, 1673, 1715, 3001, 3008, 3020, 3030, 3068, 3096, 3104, 3509, 3595, 3746
Zero-point energy: 392.7 kJ/mol
Entropy at 298.15 K (vibrations below 60 cm^-1 counted as 60): 369.9 J/(mol K)
Rotational constants (GHz): 5.078, 1.395, 1.177